# Calculated electron affinities of radicals (isolated molecules, 298.15 K, ±0.5 kcal/mol)

radical	anion	electron affinity (kcal/mol)
N#C[CH]CN=O	N#C[CH-]CN=O	51.1
[NH]C(=O)C(Cc1ccccc1)N=O	[NH-]C(=O)C(Cc1ccccc1)N=O	80.3
NC(=O)[C](Cc1ccccc1)N=O	NC(=O)[C-](Cc1ccccc1)N=O	57.9
[NH]C(=O)CC(CCO)N=O	[NH-]C(=O)CC(CCO)N=O	86.0
NC(=O)[CH]C(CCO)N=O	NC(=O)[CH-]C(CCO)N=O	53.8